# Conformers of NC(=O)[C@@H]1CCN[C@@H](SC/C=C\c2cncs2)CC1, calculated (isolated molecules, atoms numbered as in the SMILES, hydrogens last, ±0.004 eV)

| conformer | shape | ΔE (eV) |
| --- | --- | --- |
| 1 | H20-N1-C2-O3 179°; N1-C2-C4-C5 -99°; N7-C8-S9-C10 54°; C8-S9-C10-C11 -102°; S9-C10-C11-C12 119°; hydrogen bond N1-H···N15 2.20 Å | 0.000 |
| 2 | H20-N1-C2-O3 1°; N1-C2-C4-C5 -147°; N7-C8-S9-C10 74°; C8-S9-C10-C11 -78°; S9-C10-C11-C12 111°; hydrogen bond N1-H···N15 2.25 Å | 0.108 |
| 3 | H20-N1-C2-O3 -5°; N1-C2-C4-C5 91°; N7-C8-S9-C10 82°; C8-S9-C10-C11 -60°; S9-C10-C11-C12 129° | 0.222 |
| 4 | H20-N1-C2-O3 -6°; N1-C2-C4-C5 94°; N7-C8-S9-C10 -78°; C8-S9-C10-C11 -73°; S9-C10-C11-C12 109° | 0.224 |
| 5 | H20-N1-C2-O3 -5°; N1-C2-C4-C5 96°; N7-C8-S9-C10 -72°; C8-S9-C10-C11 -67°; S9-C10-C11-C12 112° | 0.227 |